## Computed electron affinities of radicals (isolated molecules, 298.15 K, machine-learned potential, ±0.02 eV)

| radical | anion | electron affinity (eV) |
| --- | --- | --- |
| NCCPC[O] | NCCPC[O-] | 2.212 |
| N[CH]C(=O)NCC(F)F | N[CH-]C(=O)NCC(F)F | 1.345 |
| NCC(=O)[N]CC(F)F | NCC(=O)[N-]CC(F)F | 3.317 |
| CN(C)C1[N]CCCN1 | CN(C)C1[N-]CCCN1 | 1.185 |
| [NH]C=CC(=O)CCF | [NH-]C=CC(=O)CCF | 2.629 |
| NC=CC(=O)[CH]CF | NC=CC(=O)[CH-]CF | 2.090 |